Bond dissociation enthalpies (calculated, isolated molecules, 298.15 K, some bonds left out, ±0.019 eV)

CC(=O)CC1=CC1CN

bond: radicals formed; bond dissociation enthalpy (eV)
C-C: acetyl radical, C[C]=O + [CH2]C1=CC1CN; 2.956
C-H: CC(=O)[CH]C1=CC1CN + hydrogen atom, [H]; 3.517
C-N: [CH2]C1C=C1CC(C)=O + amino radical, [NH2]; 3.582
C-C: CC(=O)CC1=C[CH]1 + [CH2]N; 3.622
C-C: methyl radical, [CH3] + NCC1C=C1C[C]=O; 3.692
C-H: CC(=O)CC1=CC1[CH]N + hydrogen atom, [H]; 3.841
C-C: [CH2]C(C)=O + NCC1[C]=C1; 4.097
C-H: [CH2]C(=O)CC1=CC1CN + hydrogen atom, [H]; 4.192
C-H: CC(=O)CC1=C[C]1CN + hydrogen atom, [H]; 4.302
N-H: CC(=O)CC1=CC1C[NH] + hydrogen atom, [H]; 4.343
C-H: CC(=O)CC1=[C]C1CN + hydrogen atom, [H]; 4.646

CC(=O)NC1=CC1

C-N: acetyl radical, C[C]=O + [NH]C1=CC1; 3.471
C-C: methyl radical, [CH3] + O=[C]NC1=CC1; 3.924
N-H: CC(=O)[N]C1=CC1 + hydrogen atom, [H]; 4.062
C-H: CC(=O)NC1=C[CH]1 + hydrogen atom, [H]; 4.202
C-H: [CH2]C(=O)NC1=CC1 + hydrogen atom, [H]; 4.288
C-N: CC([NH])=O + [C]1=CC1; 4.717
C-H: CC(=O)NC1=[C]C1 + hydrogen atom, [H]; 4.886

CC(=O)OC1=CC1

C-O: CC([O])=O + [C]1=CC1; 4.101
C-C: methyl radical, [CH3] + O=[C]OC1=CC1; 4.133
C-H: CC(=O)OC1=C[CH]1 + hydrogen atom, [H]; 4.255
C-H: [CH2]C(=O)OC1=CC1 + hydrogen atom, [H]; 4.257
C-H: CC(=O)OC1=[C]C1 + hydrogen atom, [H]; 4.883

CC(C)(C)C1=CC1

C-C: methyl radical, [CH3] + C[C](C)C1=CC1; 3.113
C-C: tert-butyl radical, C[C](C)C + [C]1=CC1; 4.307
C-H: CC(C)(C)C1=C[CH]1 + hydrogen atom, [H]; 4.308
C-H: [CH2]C(C)(C)C1=CC1 + hydrogen atom, [H]; 4.453
C-H: CC(C)(C)C1=[C]C1 + hydrogen atom, [H]; 4.696